## Calculated geometry (isolated molecules, Å, at the energy minimum)

29
C10H8ClN5O3S2
N -0.2777 0.5524 -0.3527
Cl -1.7469 4.2382 1.8028
C -0.8821 1.6559 1.7438
C 0.2151 0.0288 -3.0401
C -1.1518 2.8681 0.8671
H 0.1724 0.3449 4.5148
O 0.2238 -2.4465 4.6424
C 0.2989 -0.2849 -4.4568
C -0.3195 0.4957 1.0186
C 0.8885 -0.0686 3.8143
C 0.0094 -2.3139 3.3217
H 0.1737 1.0807 -2.7638
H 0.0342 -3.3702 4.8410
N 0.1940 -0.9292 -2.1908
C 0.0547 -0.7193 1.5676
S 0.3893 -1.8449 0.3021
H 0.4625 0.5652 -7.5133
H 1.3009 0.7351 3.2150
S 0.3552 -1.8724 -5.0949
C 0.4173 -0.0050 -6.5986
N 0.4367 -1.3200 -6.6408
N 0.3407 0.6311 -5.3984
H -0.2414 3.1613 0.3509
O -0.3424 -3.2210 2.6052
H 1.6908 -0.5720 4.3451
C 0.0884 -0.5934 -0.8464
O -1.1428 1.6244 2.9246
N 0.2481 -1.0296 2.9073
H -1.8900 2.6092 0.1123

Structure: CN(C(=O)O)c1sc(/N=C/c2ncns2)nc1C(=O)CCl

29
C10H8ClN5O3S2
C 0.8830 -1.0160 2.5238
C 0.7806 1.3715 -0.7674
O -0.0005 -3.6655 -3.5206
C 0.5445 -0.6620 0.0513
O 1.1466 -1.7476 -3.7941
C -1.0214 -3.0041 -1.2190
C 0.3837 -0.9586 -1.2895
H 0.0249 -0.3941 2.7676
C 0.6905 -1.6396 1.1512
C -0.2991 3.5207 1.0380
H -0.5886 -3.9135 -0.8191
C -1.7374 4.3917 2.4220
N 0.0038 -2.1667 -1.8551
C 0.6625 3.5969 -0.0692
H 0.9923 4.6159 -0.2429
S 0.6075 0.4728 -2.2353
S -0.9436 2.1893 1.9101
N 1.0892 2.7102 -0.8853
H 0.3563 -3.7880 -4.4073
H 1.7616 -0.3763 2.5134
H -2.2878 5.1953 2.8862
H -1.7852 -3.2392 -1.9544
N -1.9369 3.1460 2.7953
Cl 1.0736 -2.2346 3.7821
O 0.7002 -2.8347 0.9633
N -0.8291 4.6580 1.4515
N 0.7431 0.6732 0.3295
C 0.4481 -2.4645 -3.1177
H -1.4626 -2.4366 -0.4081

Structure: CN(C(=O)O)c1sc(/N=C\c2ncns2)nc1C(=O)CCl

45
C17H23NO4
O 0.5064 2.1938 -0.0536
H 5.5364 -0.3562 0.6210
C 5.2244 -1.2112 -1.3349
C -2.0378 1.2791 0.3221
H 2.8333 -1.6258 0.0235
H 5.0239 -0.1072 -3.1550
H 2.7537 -1.0488 -2.2267
H -5.1501 -1.2868 3.8806
C 4.6570 -0.0366 -2.1304
H -0.3702 -1.5568 -0.4527
C -4.5242 -0.7721 3.1655
H 2.4928 1.7382 -1.0590
H -5.4253 1.4373 -0.3058
C -4.2235 0.2114 0.9788
H 2.7624 0.4955 -3.0438
O 1.1445 0.1941 -0.9194
C -1.2140 -0.9033 -0.6454
C -4.7708 0.5583 -0.3825
H 5.0301 0.9077 -1.7267
C -2.9155 0.5536 1.3132
H -2.2246 2.0943 -1.6654
C 0.2567 1.0411 -0.3350
C -2.4141 0.2162 2.5714
N -0.9358 0.4259 -0.1209
C 3.5016 -0.9271 0.5338
H -5.3615 -0.2680 -0.7740
O 3.1238 0.4201 0.2616
C 2.5024 0.6570 -0.9565
C -3.2106 -0.4410 3.4960
H -3.4435 2.6816 -0.5145
C 4.9552 -1.1602 0.1646
H -2.0900 -1.2939 -0.1357
H 3.3622 -1.0603 1.6053
H -1.5659 2.1291 0.8123
C 3.1297 -0.0259 -2.1595
H -1.4169 -0.8842 -1.7163
H 4.8014 -2.1339 -1.7439
O -3.7525 0.8090 -1.3270
C -2.8705 1.8041 -0.8396
H -6.0392 -0.7173 1.6501
C -5.0236 -0.4483 1.9133
H -1.3915 0.4755 2.8150
H 5.2867 -2.0954 0.6226
H 6.3024 -1.2685 -1.4958
H -2.8153 -0.6942 4.4693

Structure: CN(C(=O)O[C@@H]1CCCCCO1)[C@H]1COCc2ccccc21

42
C14H21N3O4
H -3.4856 1.1615 -1.7576
C 1.1661 -0.9396 -1.8282
O -1.9053 -1.1424 -2.8165
C -1.3881 -0.8361 -1.7499
H 0.7583 1.3852 -4.1237
C -0.1963 -0.3437 2.3439
O 2.1670 -1.5560 -1.1303
N 0.4583 0.7529 -3.3950
H -3.9247 0.5036 -0.1688
C -1.5369 -0.1070 1.6528
H -0.2319 0.1297 -3.7997
H -0.4913 -2.7818 0.3242
H -0.3625 -0.5918 3.3936
O 2.7531 -0.4638 1.9055
H -2.1849 0.4927 2.2957
N 0.9733 1.2739 0.9015
H 2.0469 -0.0582 3.7728
H -2.0380 -1.0636 1.5060
H 2.6925 -2.3490 1.2999
N -2.0428 -0.0735 -0.8258
C 1.6018 -0.0075 -2.9024
H 2.3286 0.6914 -2.4820
C 1.5678 -2.3458 -0.1930
C -1.3995 0.5715 0.2922
H 2.1249 -0.5830 -3.6751
H 2.7574 1.3283 2.9318
C -1.4397 2.0888 0.3192
H 0.3047 -1.1905 1.8831
C 0.2229 -2.2620 -0.2885
H -1.5799 2.5323 1.2955
C 0.7507 0.8431 2.2859
C -0.1581 1.3589 0.0167
H 1.4518 2.1671 0.9067
O 2.3786 -2.9979 0.6472
H 2.5212 -0.1061 1.0329
H 0.3590 1.6551 2.9144
H 0.1310 1.3957 -1.0243
C 2.1307 0.4390 2.8080
C -0.0416 -1.3235 -1.3466
H -3.9110 -0.5430 -1.6094
C -3.4218 0.2865 -1.1085
H -1.9067 2.6087 -0.5043

Structure: CN(C(=O)c1cc(O)oc1CN)[C@@]12CC[C@@H](CO)N[C@@H]1C2

42
C14H21N3O4
H -2.8834 3.0416 -3.1418
N 0.1404 1.7490 -2.4724
H -1.9568 -0.2625 -0.5852
C 0.5528 -2.4044 4.1036
H -1.8899 -1.5223 -1.8190
N 0.4189 -1.1977 -0.1576
C 0.6152 -2.6359 -0.1946
H 1.0930 -2.8929 -1.1368
H 1.2014 2.7354 3.9663
H 1.7818 -1.2780 -2.4802
C 0.7816 0.6064 -1.8604
C -1.5229 -0.5284 -1.5519
H -1.3665 3.9095 -2.8786
C -1.7991 2.9538 -3.1994
O 1.2250 -1.2797 4.4284
H 1.2610 -2.9494 0.6184
C 0.8691 -0.7088 -2.5840
C -0.0209 -0.5594 -1.3735
H -0.3291 -3.1811 -0.1316
O 0.1315 0.7458 0.9651
H -3.0409 0.6180 -2.5554
H 2.5809 0.8431 4.2241
O -1.4664 2.6854 -4.5460
C -1.9564 0.5080 -2.5815
H 0.5728 2.5843 -2.1019
C -1.3116 1.8498 -2.2749
H -0.4263 -3.1671 2.3323
N 0.7854 1.8265 3.8085
C 1.2394 -0.4883 3.3073
H 1.6343 0.8583 -1.2477
C 0.1466 -2.3991 2.8159
H -0.5625 2.3496 -4.5127
H -1.6910 0.2030 -3.5945
C 1.8277 0.8679 3.4368
H 0.1625 1.9162 3.0133
C 0.6060 -1.1324 2.2906
H 0.3800 -0.7819 -3.5450
H 2.3264 1.1107 2.4941
H 0.6606 -2.9230 5.9052
O 0.4255 -3.3274 5.0653
C 0.3622 -0.4620 0.9899
H -1.5585 2.1190 -1.2385

Structure: CN(C(=O)c1cc(O)oc1CN)[C@@]12CC[C@H](CO)N[C@@H]1C2

33
C13H11N5O4
H 0.0864 -1.7620 -0.7555
C -3.1038 1.1796 -0.2392
C -1.2003 2.6936 -0.8431
H -3.7675 1.8069 -0.8118
H -4.5572 -0.2611 0.4370
O 0.1151 -2.0143 -3.1130
C -1.7564 1.4827 -0.1358
C -1.4091 -0.3475 1.1530
O -1.9334 3.4596 -1.4385
C 0.9750 -1.1509 -0.7057
N -2.6863 -0.7304 1.1352
C 1.4700 -0.6693 0.5018
N -0.5365 -1.1543 1.8811
O 1.5546 -1.3386 2.7512
H 3.2811 0.1807 -2.8138
H 3.0206 0.4276 1.4767
N 1.1314 -1.3371 -3.1466
C 0.8479 -1.0440 1.8094
N 0.1397 2.8096 -0.7612
H -0.2908 -2.5316 3.4030
C 2.7957 -0.0450 -1.8777
C 1.6523 -0.8298 -1.8686
H -1.8764 -2.5945 2.5810
C -1.0970 -1.9506 2.9725
O 1.7466 -1.0471 -4.1610
H 4.1800 1.0212 -0.6405
H -1.5221 -1.3046 3.7390
C 3.2845 0.4177 -0.6622
C 2.6342 0.0947 0.5239
H 0.5827 3.5985 -1.1930
C -3.5204 0.0475 0.4441
H 0.6662 2.1475 -0.2190
N -0.9069 0.7454 0.5774

Structure: CN(C(=O)c1cccc([N+](=O)[O-])c1)c1nccc(C(N)=O)n1